**Geometry (calculated, gas phase, Å, at the energy minimum)**

**O=C(Oc1ncno1)c1ncc(C(F)(F)F)nn1, C7H2F3N5O3**

Rotational constants (GHz): 1.701, 0.154, 0.149

20
O=C(Oc1ncno1)c1ncc(C(F)(F)F)nn1
O -1.4005 0.6681 1.7171
C -0.4712 0.6290 0.9783
O 0.5554 1.5368 0.9822
C 0.4229 2.5247 1.8872
N -0.0854 3.6899 1.6959
C 0.1166 4.2510 2.9348
N 0.7054 3.4870 3.8092
O 0.9203 2.2966 3.0938
C -0.2627 -0.4129 -0.0871
N -1.3133 -1.2014 -0.3218
C -1.1185 -2.1125 -1.2592
C 0.1168 -2.1915 -1.9017
C 0.4081 -3.2096 -2.9809
F 0.7527 -2.6163 -4.1168
F -0.6753 -3.9554 -3.2161
F 1.3940 -4.0215 -2.6183
N 1.1221 -1.3804 -1.6077
N 0.9298 -0.4564 -0.6753
H -0.1828 5.2529 3.1877
H -1.9345 -2.7781 -1.5011

**CS(=O)(=O)[C@@H](Nc1cccs1)C(=O)O, C7H9NO4S2**

Rotational constants (GHz): 0.965, 0.374, 0.302

23
CS(=O)(=O)[C@@H](Nc1cccs1)C(=O)O
C 0.3298 2.6623 1.2119
S -0.6275 1.9176 -0.0630
O -1.9633 2.4730 -0.0451
O 0.1202 1.9455 -1.2795
C -0.8096 0.1948 0.4789
N 0.4609 -0.4490 0.6045
C 0.8441 -1.3442 -0.4110
C 0.9599 -1.1020 -1.7503
C 1.3609 -2.2650 -2.4686
C 1.5502 -3.3510 -1.6676
S 1.2047 -2.9895 -0.0256
C -1.5831 0.1023 1.8086
O -1.1618 -0.5704 2.7093
O -2.7263 0.7677 1.8869
H 0.4905 3.6912 0.8989
H -0.2259 2.6282 2.1458
H 1.2718 2.1263 1.2819
H -1.4281 -0.2310 -0.3211
H 0.5334 -0.8443 1.5347
H 0.7928 -0.1304 -2.1872
H 1.5235 -2.2823 -3.5348
H 1.8849 -4.3362 -1.9423
H -2.8021 1.3865 1.1348

**CCc1cc(O)ccc1N(OC#C[N+](=O)[O-])C(F)(F)F, C11H9F3N2O4**

Rotational constants (GHz): 0.376, 0.242, 0.191

29
CCc1cc(O)ccc1N(OC#C[N+](=O)[O-])C(F)(F)F
C 0.8065 -1.3734 -2.2799
C -0.0851 -1.3933 -1.0393
C -0.6398 -0.0316 -0.7212
C -1.8642 0.3559 -1.2645
C -2.4037 1.6086 -1.0024
O -3.5957 2.0088 -1.5109
C -1.7305 2.5106 -0.1795
C -0.5109 2.1489 0.3563
C 0.0392 0.8950 0.0752
N 1.2908 0.4783 0.6295
O 1.1924 0.4739 2.1154
C 0.9411 -0.7310 2.5069
C 0.6852 -1.8365 2.8977
N 0.3756 -3.1274 3.3123
O 0.2397 -3.9680 2.4317
O 0.2617 -3.3184 4.5145
C 2.4343 1.3037 0.3812
F 2.5617 1.4290 -0.9304
F 2.3663 2.5271 0.9111
F 3.5148 0.7223 0.8738
H 1.1613 -2.3764 -2.5105
H 0.2601 -0.9961 -3.1441
H 1.6720 -0.7318 -2.1242
H 0.4781 -1.7726 -0.1890
H -0.9219 -2.0737 -1.1998
H -2.4067 -0.3428 -1.8911
H -3.9635 1.3058 -2.0514
H -2.1740 3.4728 0.0275
H 0.0152 2.8327 1.0049

**CC[N@@]1[C@@H]2[C@H](F)SC[C@@](O)(OC(C)C)[C@@H]21, C10H18FNO2S**

Rotational constants (GHz): 0.728, 0.431, 0.303

33
CC[N@@]1[C@@H]2[C@H](F)SC[C@@](O)(OC(C)C)[C@@H]21
C -0.1399 2.3671 -2.9978
C -0.6708 2.8209 -1.6533
N -0.0247 2.0718 -0.5798
C -0.7798 1.9983 0.6629
C -0.0314 2.1878 1.9613
F 0.7911 3.3006 1.8333
S 0.8731 0.7581 2.5365
C 1.4495 0.1116 0.9592
C 0.3096 -0.3167 0.0316
O 0.8760 -0.7253 -1.2084
O -0.4543 -1.3622 0.5195
C 0.2015 -2.6333 0.6731
C 0.0037 -3.0821 2.1058
C -0.3970 -3.5985 -0.3291
C -0.6551 0.8130 -0.2235
H 0.9350 2.5328 -3.0564
H -0.3363 1.3054 -3.1500
H -0.6168 2.9190 -3.8059
H -0.4560 3.8769 -1.4897
H -1.7606 2.6919 -1.6134
H -1.7480 2.4891 0.6455
H -0.7377 2.4144 2.7593
H 2.0784 -0.7455 1.1905
H 2.0595 0.8626 0.4607
H 1.3126 0.0461 -1.5833
H 1.2641 -2.5164 0.4582
H 0.4329 -2.3624 2.8007
H -1.0613 -3.1667 2.3202
H 0.4692 -4.0539 2.2689
H -0.2359 -3.2355 -1.3413
H -1.4687 -3.6925 -0.1554
H 0.0585 -4.5836 -0.2279
H -1.5403 0.5071 -0.7718

**CC[N@@]1[C@@H]2[C@H](F)SC[C@](O)(OC(C)C)[C@@H]21, C10H18FNO2S**

Rotational constants (GHz): 0.718, 0.418, 0.316

33
CC[N@@]1[C@@H]2[C@H](F)SC[C@](O)(OC(C)C)[C@@H]21
C 1.4692 0.9107 -2.6781
C 0.8543 -0.4643 -2.8410
N -0.1498 -0.6792 -1.8054
C -0.4248 -2.0644 -1.4648
C -1.8717 -2.4486 -1.2757
F -2.5841 -2.0260 -2.3878
S -2.6434 -1.8693 0.2391
C -1.7419 -0.3292 0.5127
C -0.2484 -0.5946 0.7056
O -0.0162 -1.4558 1.8012
O 0.4596 0.5850 0.9214
C 0.1889 1.2883 2.1465
C -0.3119 2.6732 1.7914
C 1.4687 1.3195 2.9551
C 0.3494 -1.1852 -0.5457
H 1.9281 1.0082 -1.6947
H 2.2305 1.0826 -3.4374
H 0.7038 1.6790 -2.7696
H 0.3550 -0.5560 -3.8058
H 1.6328 -1.2387 -2.7932
H 0.1549 -2.8102 -2.0005
H -1.9669 -3.5336 -1.2413
H -2.1675 0.0956 1.4202
H -1.8868 0.3507 -0.3217
H -0.6888 -2.1468 1.7613
H -0.5697 0.7441 2.7101
H 0.4344 3.1922 1.1904
H -1.2346 2.6176 1.2159
H -0.4979 3.2561 2.6933
H 1.3203 1.8678 3.8853
H 1.7871 0.3061 3.1876
H 2.2548 1.8122 2.3833
H 1.4127 -1.3869 -0.4576

**CC(=O)C1CCN(Br)CC1, C7H12BrNO**

Rotational constants (GHz): 3.189, 0.370, 0.342

22
CC(=O)C1CCN(Br)CC1
C -0.6276 -2.9260 -0.3591
C -0.0543 -1.9295 0.6188
O 0.1241 -2.2191 1.7814
C 0.2763 -0.5477 0.0838
C -0.9679 0.1372 -0.4912
C -0.6308 1.5388 -0.9804
N -0.0915 2.3093 0.1427
Br 0.2490 4.0746 -0.4714
C 1.1776 1.7313 0.5977
C 0.9032 0.3395 1.1471
H -1.6669 -2.6719 -0.5705
H -0.0874 -2.9022 -1.3049
H -0.5892 -3.9205 0.0741
H 0.9874 -0.6892 -0.7400
H -1.7344 0.2036 0.2842
H -1.3818 -0.4306 -1.3250
H 0.0899 1.4853 -1.8083
H -1.5257 2.0427 -1.3395
H 1.5829 2.3763 1.3740
H 1.9062 1.6850 -0.2238
H 1.8328 -0.0974 1.5105
H 0.2281 0.4103 1.9998